**Geometry (calculated, isolated molecules, Å, at the energy minimum)**

O=C(Oc1ccnnc1)C1CCCC1, C10H12N2O2:

Rotational constants (GHz): 2.290, 0.312, 0.303

26
C10H12N2O2
H 0.4676 -1.4966 -2.3342
C 0.1404 0.8083 1.1580
C -0.3452 -0.9776 -2.8128
H 2.4591 0.3559 3.5903
C -2.1127 0.6012 -2.9070
H 1.3283 2.1220 2.3933
C 1.8099 0.0516 2.7718
H -0.5966 1.6065 1.2302
O 1.3075 0.2501 -0.8877
H 0.0065 0.2865 3.9292
H 2.3140 -0.7462 2.2227
H -0.1748 -2.0014 -4.6991
H -1.4443 -0.4241 2.0761
N -2.4089 0.2842 -4.1599
N -1.6957 -0.6521 -4.7876
H -0.1266 -1.3474 1.3672
H -2.7235 1.3662 -2.4479
C 0.4378 -0.4326 3.2292
H 2.2497 1.3864 1.0841
H 0.4572 -1.4056 3.7167
C -1.0838 -0.0025 -2.1855
C -0.3672 -0.4433 1.9309
O -0.9541 0.3916 -0.8746
C -0.7087 -1.2524 -4.1313
C 1.4735 1.2048 1.8231
C 0.2904 0.4663 -0.2951

O=C(Oc1ccnnc1)C1CCCCC1, C11H14N2O2:

Rotational constants (GHz): 2.019, 0.251, 0.250

29
C11H14N2O2
C 1.5623 -1.2551 4.4344
H -0.1102 0.7647 -3.5902
N 2.4666 -2.2282 4.4863
C -0.4639 1.5660 -2.9344
C -1.5231 0.0584 -0.6410
C 1.3861 -1.3899 2.1023
H -1.9926 -0.7365 -2.5801
C -1.9650 1.4102 -2.7161
H 0.3359 -0.6431 -1.4529
H 2.6874 -2.9094 1.3095
H -3.3489 0.0374 -1.7792
C 0.2937 1.5110 -1.6123
C 2.3371 -2.4028 2.1980
H -0.2502 2.5067 -3.4424
H -2.4906 1.4260 -3.6714
C -2.2775 0.1213 -1.9642
O 0.8784 -1.1318 0.8499
C 0.9724 -0.7818 3.2631
C 0.6779 0.1735 0.4631
H -1.7265 -0.8812 -0.1256
H 1.2948 -0.8312 5.3921
O 0.9903 1.1124 1.1361
C -0.0112 0.2142 -0.8709
H 0.2447 0.0124 3.2790
H -2.3326 2.2615 -2.1358
H -1.8584 0.8714 0.0099
H 0.0007 2.3513 -0.9797
H 1.3679 1.6011 -1.7784
N 2.8545 -2.8087 3.3508

O=C(Oc1ccnnc1)c1nncs1, C7H4N4O2S:

Rotational constants (GHz): 2.252, 0.288, 0.263

18
C7H4N4O2S
S -1.0711 3.4945 -0.6438
N 2.2664 -3.4474 0.1898
C -0.0603 0.9474 -0.2382
C 2.6112 -2.2777 0.7185
H -0.7130 -2.6849 -0.8859
N -2.4604 1.4666 0.0550
H 2.1334 -0.2150 1.1634
C 0.5791 -1.2882 0.1194
O -0.4048 -0.3189 0.0671
H -3.2970 4.5358 -0.4992
N 1.0676 -3.5723 -0.3793
C 0.2483 -2.5289 -0.4169
C -1.2453 1.8354 -0.2373
H 3.5942 -2.2523 1.1670
O 1.0459 1.3356 -0.4924
C 1.8040 -1.1403 0.7209
N -3.3425 2.4995 -0.0271
C -2.7556 3.6111 -0.3812

O=C(Oc1ccnnn1)n1cc2c(n1)CCCCC2, C12H13N5O2:

Rotational constants (GHz): 0.629, 0.274, 0.218

32
C12H13N5O2
N -2.6130 -2.4331 1.0821
C -3.7123 -0.1261 2.0494
O 0.3178 -0.2284 4.1249
H 3.7596 -0.0014 0.0131
H 2.3545 -1.4211 -1.5562
H -0.1796 0.5554 -3.4813
C 0.3527 0.2789 -2.5698
C -0.3047 0.0471 3.1502
C 2.9366 0.4046 -0.5754
H 1.9442 -0.4042 -3.8140
N -1.8965 -1.6550 1.8852
H -0.0225 -0.7040 -2.2737
C 0.4070 0.8673 -0.1259
H -4.1289 0.7909 2.4341
H 2.2155 1.1863 -3.1410
H -5.4045 -0.8018 0.9056
N -0.4643 0.7820 0.8581
H 3.2318 1.4163 -0.8694
C -0.0076 1.3008 -1.4886
C -2.4214 -0.5308 2.3384
H -1.0833 1.4705 -1.4720
N 0.2641 0.3362 1.9216
H 2.2739 -0.2370 2.3329
H 3.7259 -0.6060 -2.2838
O -1.6702 0.2222 3.1742
C 1.8417 0.1854 -2.9011
H 0.4692 2.2560 -1.7278
C -4.3892 -0.9890 1.2230
C 1.5817 0.1309 1.5970
C 2.7438 -0.4394 -1.8375
C 1.7184 0.4660 0.2837
N -3.8406 -2.1193 0.7439

O=C(Oc1ccno1)[C@H]1CS[C@H]2COCC[C@H]2C1, C12H15NO4S:

Rotational constants (GHz): 0.839, 0.178, 0.161

33
C12H15NO4S
H -0.8711 1.2775 2.4980
O 1.6596 -0.7254 -1.8780
H -3.1049 0.3610 -0.7602
C -1.6839 -0.7111 2.1828
H -0.3827 0.9209 0.2304
C -1.8156 -0.6559 0.6571
H -2.5326 -1.2752 2.5764
H 4.8914 0.8856 -4.6489
H -3.9471 -0.3423 0.6192
O 2.7648 0.2470 -0.1559
H 1.2168 0.1463 2.0495
C -3.0459 0.1945 0.3180
C -1.7386 0.6799 2.8045
S -0.2439 -1.6507 2.7440
C 0.6931 -0.9340 0.2590
H 4.2144 0.8557 -1.9604
C -0.5699 -0.1189 -0.0497
O 2.2122 -0.6923 -4.0215
H 1.9502 -1.4450 1.9450
C 1.0415 -0.8823 1.7380
C 4.0426 0.4258 -4.1712
O -2.9344 1.3473 2.4470
C 3.7048 0.4167 -2.7922
H -1.9791 -1.6762 0.3006
C 1.8376 -0.3937 -0.5553
H 0.5244 -1.9693 -0.0461
H -0.7535 -0.1313 -1.1250
C 2.5539 -0.3007 -2.7942
H -2.1872 2.1502 0.7015
N 3.1827 -0.2183 -4.9143
H -3.9442 2.0811 0.8681
C -3.0236 1.5292 1.0448
H -1.7319 0.6039 3.8888

O=C(Oc1ccno1)[C@H]1CS[C@@H]2COCC[C@H]2C1, C12H15NO4S:

Rotational constants (GHz): 0.899, 0.167, 0.159

33
C12H15NO4S
O -1.1294 -1.0549 2.9449
H 0.2322 0.8252 1.9690
C 1.6372 -0.4372 0.9441
H 0.2527 2.5062 0.0599
H -1.5331 0.7744 0.2053
C 0.2055 0.0182 1.2369
C -0.5842 -1.0885 1.8821
N -1.9096 -5.3663 0.9741
H 1.6168 0.5158 -1.7844
H -0.5459 -0.3214 -0.7534
C -2.3803 -5.0084 2.1389
C 0.1963 3.3324 -2.5610
C -0.5631 2.1966 -1.8988
O 1.5061 2.9315 -2.9253
O -1.1925 -4.2541 0.5134
S 2.6580 0.9176 0.3308
C 2.2622 2.5531 -1.7942
H -1.5603 2.5359 -1.6092
H -2.9757 -5.7158 2.6914
C -1.2794 -3.2956 1.4356
C -2.0163 -3.6857 2.5054
H 2.3398 3.3935 -1.0915
C 1.6277 1.3614 -1.0896
C -0.5025 0.5013 -0.0344
H 2.1258 -0.7911 1.8517
H 1.6348 -1.2508 0.2187
H -0.2885 3.6534 -3.4801
H 0.2535 4.1917 -1.8803
C 0.1973 1.6935 -0.6743
H -2.2511 -3.1297 3.3888
H -0.6851 1.3821 -2.6173
H 3.2593 2.3055 -2.1525
O -0.6083 -2.1899 1.0552